# Computed effects of one substituent (gas phase, 298.15 K, ±0.02 eV)

## Bond dissociation enthalpy

substituent: molecule | product | bond dissociation enthalpy (eV)
ethyl: CCCOC(=O)C(O)C=O | CCCO[C]=O + O=C[CH]O | 3.047
dimethylamino: CN(C)COC(=O)C(O)C=O | CN(C)CO[C]=O + O=C[CH]O | 2.979
nitro: O=CC(O)C(=O)OC[N+](=O)[O-] | O=C[CH]O + O=[C]OC[N+](=O)[O-] | 3.161
carboxy: O=CC(O)C(=O)OCC(=O)O | O=C[CH]O + O=[C]OCC(=O)O | 3.096
chloro: O=CC(O)C(=O)OCCl | O=C[CH]O + O=[C]OCCl | 3.039
acetamido: CC(=O)NCOC(=O)C(O)C=O | CC(=O)NCO[C]=O + O=C[CH]O | 3.018
acetyl: CC(=O)COC(=O)C(O)C=O | CC(=O)CO[C]=O + O=C[CH]O | 3.134
tert-butyl: CC(C)(C)COC(=O)C(O)C=O | CC(C)(C)CO[C]=O + O=C[CH]O | 3.054
vinyl: C=CCOC(=O)C(O)C=O | C=CCO[C]=O + O=C[CH]O | 3.036
acetoxy: CC(=O)OCOC(=O)C(O)C=O | CC(=O)OCO[C]=O + O=C[CH]O | 3.058
formyl: O=CCOC(=O)C(O)C=O | O=[C]OCC=O + O=C[CH]O | 3.124
H: COC(=O)C(O)C=O | CO[C]=O + O=C[CH]O | 3.032

substituent: molecule | product | bond dissociation enthalpy (eV)
4-cyanophenyl: N#Cc1ccc(CC(C#N)C(=O)O)cc1 | N#C[C](Cc1ccc(C#N)cc1)C(=O)O + [H] | 3.766
dimethylamino: CN(C)CC(C#N)C(=O)O | CN(C)C[C](C#N)C(=O)O + [H] | 3.802
H: CC(C#N)C(=O)O | C[C](C#N)C(=O)O + [H] | 3.747
trifluoromethoxy: N#CC(COC(F)(F)F)C(=O)O | N#C[C](COC(F)(F)F)C(=O)O + [H] | 3.866
nitro: N#CC(C[N+](=O)[O-])C(=O)O | N#C[C](C[N+](=O)[O-])C(=O)O + [H] | 3.841
4-fluorophenyl: N#CC(Cc1ccc(F)cc1)C(=O)O | N#C[C](Cc1ccc(F)cc1)C(=O)O + [H] | 3.760
acetamido: CC(=O)NCC(C#N)C(=O)O | CC(=O)NC[C](C#N)C(=O)O + [H] | 3.900
cyanomethyl: N#CCCC(C#N)C(=O)O | N#CCC[C](C#N)C(=O)O + [H] | 3.830
phenoxy: N#CC(COc1ccccc1)C(=O)O | N#C[C](COc1ccccc1)C(=O)O + [H] | 3.826
2-hydroxyethyl: N#CC(CCCO)C(=O)O | N#C[C](CCCO)C(=O)O + [H] | 3.801

## Proton affinity

substituent: molecule | product | proton affinity (eV)
H: Clc1ccon1 | Clc1cco[nH+]1 | 8.581
methoxycarbonyl: COC(=O)c1cc(Cl)no1 | COC(=O)c1cc(Cl)[nH+]o1 | 8.555
nitro: O=[N+]([O-])c1cc(Cl)no1 | O=[N+]([O-])c1cc(Cl)[nH+]o1 | 7.972
tert-butyl: CC(C)(C)c1cc(Cl)no1 | CC(C)(C)c1cc(Cl)[nH+]o1 | 8.971
dimethylphosphino: CP(C)c1cc(Cl)no1 | CP(C)c1cc(Cl)[nH+]o1 | 8.934
fluoro: Fc1cc(Cl)no1 | Fc1cc(Cl)[nH+]o1 | 8.365
ethyl: CCc1cc(Cl)no1 | CCc1cc(Cl)[nH+]o1 | 8.893
acetoxy: CC(=O)Oc1cc(Cl)no1 | CC(=O)Oc1cc(Cl)[nH+]o1 | 8.851
amino: Nc1cc(Cl)no1 | Nc1cc(Cl)[nH+]o1 | 9.120
bromo: Clc1cc(Br)on1 | Clc1cc(Br)o[nH+]1 | 8.527
vinyl: C=Cc1cc(Cl)no1 | C=Cc1cc(Cl)[nH+]o1 | 8.831